# Calculated electron affinities of radicals (isolated molecules, 298.15 K, ±0.02 eV)

| radical | anion | electron affinity (eV) |
| --- | --- | --- |
| [NH]C1CCN(C(=O)O)C1 | [NH-]C1CCN(C(=O)O)C1 | 1.355 |
| NC1CCN(C([O])=O)C1 | NC1CCN(C(=O)[O-])C1 | 3.295 |